Electron affinities of radicals, computed (isolated molecules, 298.15 K, ±2 kJ/mol)

radical	anion	electron affinity (kJ/mol)
COC(=O)[CH]C(O)CN(C)C	COC(=O)[CH-]C(O)CN(C)C	184.1
O=C(O)[CH]CC(=O)C=CO	O=C(O)[CH-]CC(=O)C=CO	189.9
COC(=O)CC([O])CN(C)C	COC(=O)CC([O-])CN(C)C	218.4
O=C([CH]CC(=O)O)C=CO	O=C(C=CO)[CH-]CC(=O)O	247.6
[O]Cc1cocc1CO	[O-]Cc1cocc1CO	276.3
[O]C=CC(=O)CCC(=O)O	O=C(O)CCC(=O)C=C[O-]	351.0
[O]C(=O)CCC(=O)C=CO	O=C([O-])CCC(=O)C=CO	351.3